Bond strengths, computed (isolated molecules, 298.15 K, ±2 kJ/mol):

O=[N+]([O-])CCC(Cl)Oc1ccccc1

bond: radicals formed; bond dissociation enthalpy (kJ/mol)
C-H: O=[N+]([O-])CCC(Cl)Oc1cc[c]cc1 + [H]; 474.4
C-H: O=[N+]([O-])CCC(Cl)Oc1[c]cccc1 + [H]; 473.6
C-H: O=[N+]([O-])CCC(Cl)Oc1c[c]ccc1 + [H]; 472.3
C-O: [O]C(Cl)CC[N+](=O)[O-] + [c]1ccccc1; 424.1
C-H: O=[N+]([O-])C[CH]C(Cl)Oc1ccccc1 + [H]; 421.4
C-H: O=[N+]([O-])[CH]CC(Cl)Oc1ccccc1 + [H]; 410.5
C-H: O=[N+]([O-])CC[C](Cl)Oc1ccccc1 + [H]; 401.2
C-C: [CH2][N+](=O)[O-] + [CH2]C(Cl)Oc1ccccc1; 379.6
C-C: [CH2]C[N+](=O)[O-] + Cl[CH]Oc1ccccc1; 377.3
C-Cl: O=[N+]([O-])CC[CH]Oc1ccccc1 + [Cl]; 346.0
C-O: O=[N+]([O-])CC[CH]Cl + [O]c1ccccc1; 281.1
C-N: O=[N+][O-] + [CH2]CC(Cl)Oc1ccccc1; 255.6

OB(O)C(Cl)CCC(F)(F)F

B-O: [OH] + O[B]C(Cl)CCC(F)(F)F; 632.8
C-F: OB(O)C(Cl)CC[C](F)F + [F]; 533.7
O-H: [O]B(O)C(Cl)CCC(F)(F)F + [H]; 489.3
C-H: OB(O)C(Cl)C[CH]C(F)(F)F + [H]; 428.7
C-B: O[B]O + FC(F)(F)CC[CH]Cl; 425.0
C-C: [CH2]CC(Cl)B(O)O + F[C](F)F; 423.9
C-H: OB(O)C(Cl)[CH]CC(F)(F)F + [H]; 416.4
C-C: [CH2]C(Cl)B(O)O + [CH2]C(F)(F)F; 388.4
C-H: OB(O)[C](Cl)CCC(F)(F)F + [H]; 374.5
C-C: OB(O)[CH]Cl + [CH2]CC(F)(F)F; 343.8
C-Cl: OB(O)[CH]CCC(F)(F)F + [Cl]; 336.5

OC(Cl)CCCF

C-F: [CH2]CCC(O)Cl + [F]; 472.3
O-H: [O]C(Cl)CCCF + [H]; 443.7
C-H: OC(Cl)CC[CH]F + [H]; 417.3
C-H: OC(Cl)[CH]CCF + [H]; 415.9
C-H: OC(Cl)C[CH]CF + [H]; 412.5
C-O: [OH] + FCCC[CH]Cl; 401.5
C-H: O[C](Cl)CCCF + [H]; 396.7
C-C: [CH2]CC(O)Cl + [CH2]F; 385.4
C-C: [CH2]C(O)Cl + [CH2]CF; 380.3
C-C: O[CH]Cl + [CH2]CCF; 370.0
C-Cl: O[CH]CCCF + [Cl]; 351.2

OC(Cl)CCc1ccc(Cl)cc1

C-H: OC(Cl)CCc1c[c]c(Cl)cc1 + [H]; 478.6
C-H: OC(Cl)CCc1[c]cc(Cl)cc1 + [H]; 474.6
O-H: [O]C(Cl)CCc1ccc(Cl)cc1 + [H]; 441.2
C-C: [CH2]CC(O)Cl + Clc1cc[c]cc1; 436.8
C-H: OC(Cl)[CH]Cc1ccc(Cl)cc1 + [H]; 415.2
C-Cl: OC(Cl)CCc1cc[c]cc1 + [Cl]; 406.4
C-O: [OH] + Cl[CH]CCc1ccc(Cl)cc1; 404.2
C-H: O[C](Cl)CCc1ccc(Cl)cc1 + [H]; 399.2
C-C: O[CH]Cl + [CH2]Cc1ccc(Cl)cc1; 374.6
C-H: OC(Cl)C[CH]c1ccc(Cl)cc1 + [H]; 371.7
C-Cl: O[CH]CCc1ccc(Cl)cc1 + [Cl]; 355.3
C-C: [CH2]C(O)Cl + [CH2]c1ccc(Cl)cc1; 328.6

OCC(Cl)CCCl

O-H: [O]CC(Cl)CCCl + [H]; 445.9
C-H: OCC(Cl)[CH]CCl + [H]; 413.8
C-H: OC[C](Cl)CCCl + [H]; 410.7
C-H: OCC(Cl)C[CH]Cl + [H]; 409.9
C-O: [OH] + [CH2]C(Cl)CCCl; 397.9
C-H: O[CH]C(Cl)CCCl + [H]; 396.1
C-C: OC[CH]Cl + [CH2]CCl; 376.9
C-C: [CH2]C(Cl)CO + [CH2]Cl; 370.9
C-Cl: OC[CH]CCCl + [Cl]; 364.4
C-C: [CH2]O + Cl[CH]CCCl; 364.3
C-Cl: [CH2]CC(Cl)CO + [Cl]; 357.1

OCC(Cl)CCS

O-H: [O]CC(Cl)CCS + [H]; 445.1
C-H: OC[C](Cl)CCS + [H]; 409.7
C-H: OCC(Cl)[CH]CS + [H]; 408.8
C-O: [OH] + [CH2]C(Cl)CCS; 397.2
C-H: OCC(Cl)C[CH]S + [H]; 396.2
C-H: O[CH]C(Cl)CCS + [H]; 395.8
C-C: OC[CH]Cl + [CH2]CS; 374.9
C-Cl: OC[CH]CCS + [Cl]; 365.2
S-H: OCC(Cl)CC[S] + [H]; 364.3
C-C: [CH2]O + SCC[CH]Cl; 362.3
C-C: [CH2]C(Cl)CO + [CH2]S; 349.5
C-S: [CH2]CC(Cl)CO + [SH]; 315.2